Computed proton affinities (gas phase, 298.15 K, from a machine-learned potential, ±2 kJ/mol)

C=Cc1cc(C(N)=O)no1:

ion formed: atom | proton affinity (kJ/mol)
C=Cc1cc(C(N)=[OH+])no1: O | 863
C=Cc1cc(C(N)=O)[nH+]o1: N | 857

NCCOC(=O)C(O)CN:

NCCOC(=O)C(O)C[NH3+]: N | 979
NCC(O)C(=O)OCC[NH3+]: N | 977

CC(C)(C)CCCc1nnco1:

CC(C)(C)CCCc1[nH+]nco1: N | 894
CC(C)(C)CCCc1n[nH+]co1: N | 881

O=C=CC=Cc1ccncc1:

O=C=CC=Cc1cc[nH+]cc1: N | 971
[OH+]=C=CC=Cc1ccncc1: O | 670